# Vibrations (calculated, gas phase, harmonic)

## NS(=O)(=O)c1nc(S(=O)(=O)[C@@H]2C[C@H]3CC[C@@H]3CN2)nn1C(F)(F)F, C10H14F3N5O4S2

Vibrational wavenumbers, cm⁻¹: 5, 8, 25, 49, 57, 76, 95, 109, 111, 123, 154, 163, 206, 218, 238, 257, 272, 287, 288, 310, 333, 349, 362, 376, 410, 455, 459, 467, 475, 487, 500, 511, 540, 575, 586, 609, 624, 638, 667, 675, 688, 712, 745, 771, 776, 791, 870, 880, 904, 921, 930, 960, 977, 1006, 1009, 1046, 1069, 1098, 1115, 1122, 1156, 1162, 1172, 1187, 1196, 1205, 1215, 1223, 1239, 1262, 1265, 1269, 1275, 1277, 1298, 1316, 1321, 1331, 1336, 1340, 1370, 1382, 1404, 1427, 1438, 1454, 1468, 1487, 1490, 1507, 1509, 1515, 1520, 1601, 3001, 3027, 3044, 3057, 3065, 3067, 3073, 3091, 3096, 3124, 3136, 3538, 3552, 3652
Zero-point energy: 728 kJ/mol
Entropy at 298.15 K (vibrations below 60 cm^-1 counted as 60): 649.2 J/(mol K)
Rotational constants (GHz): 0.415, 0.110, 0.102

## NS(=O)(=O)c1nc([N+](=O)[O-])c(OCCOC(F)(F)F)o1, C6H6F3N3O7S

Vibrational wavenumbers, cm⁻¹: 8, 17, 21, 28, 45, 49, 78, 101, 133, 144, 183, 192, 223, 256, 280, 290, 328, 358, 396, 425, 439, 442, 464, 472, 501, 525, 570, 602, 627, 648, 651, 681, 696, 712, 737, 776, 846, 858, 916, 920, 969, 984, 1061, 1092, 1120, 1132, 1144, 1206, 1214, 1249, 1267, 1281, 1295, 1309, 1320, 1352, 1409, 1443, 1448, 1452, 1504, 1512, 1582, 1593, 1599, 1691, 3064, 3097, 3128, 3167, 3541, 3657
Zero-point energy: 422 kJ/mol
Entropy at 298.15 K (vibrations below 60 cm^-1 counted as 60): 594.4 J/(mol K)
Rotational constants (GHz): 0.386, 0.226, 0.186

## NS(=O)(=O)c1nc2c([nH]1)CCCC2, C7H11N3O2S

Vibrational wavenumbers, cm⁻¹: 30, 65, 117, 137, 207, 256, 262, 281, 311, 325, 375, 435, 462, 472, 497, 542, 584, 594, 671, 674, 688, 708, 747, 836, 864, 894, 927, 950, 978, 1010, 1085, 1103, 1106, 1155, 1165, 1179, 1197, 1215, 1268, 1274, 1298, 1334, 1372, 1381, 1388, 1425, 1437, 1480, 1487, 1490, 1495, 1507, 1517, 1599, 1634, 3028, 3030, 3034, 3038, 3073, 3089, 3094, 3096, 3529, 3642, 3647
Zero-point energy: 507 kJ/mol
Entropy at 298.15 K (vibrations below 60 cm^-1 counted as 60): 444.8 J/(mol K)
Rotational constants (GHz): 1.998, 0.390, 0.355

## NS(=O)(=O)c1nc2ccccc2cc1/C=N/[C@@H]1CC[C@@H]2CNC[C@@H]21, C17H20N4O2S

Vibrational wavenumbers, cm⁻¹: 10, 34, 37, 42, 62, 73, 83, 126, 155, 159, 184, 201, 217, 253, 258, 288, 297, 312, 326, 367, 370, 407, 443, 463, 483, 489, 507, 527, 551, 554, 567, 604, 618, 628, 648, 653, 690, 714, 726, 768, 773, 798, 814, 821, 855, 863, 879, 898, 913, 928, 939, 944, 956, 964, 977, 988, 990, 1003, 1005, 1033, 1040, 1057, 1079, 1099, 1108, 1115, 1119, 1144, 1152, 1162, 1165, 1192, 1209, 1214, 1231, 1235, 1252, 1277, 1295, 1303, 1312, 1316, 1340, 1342, 1347, 1353, 1360, 1367, 1373, 1377, 1406, 1410, 1424, 1453, 1465, 1492, 1494, 1500, 1504, 1516, 1530, 1605, 1608, 1629, 1663, 1689, 2970, 3024, 3045, 3047, 3060, 3064, 3078, 3089, 3092, 3108, 3111, 3122, 3183, 3191, 3193, 3204, 3213, 3498, 3530, 3636
Zero-point energy: 945 kJ/mol
Entropy at 298.15 K (vibrations below 60 cm^-1 counted as 60): 622.9 J/(mol K)
Rotational constants (GHz): 0.326, 0.123, 0.096